## Proton affinities (computed, gas phase, 298.15 K, from a machine-learned potential, ±2 kJ/mol)

### COC(=O)c1ccc(C(F)(F)F)nn1

ion formed: atom; proton affinity (kJ/mol)
- COC(=O)c1ccc(C(F)(F)F)n[nH+]1: N; 889.6
- COC(=O)c1ccc(C(F)(F)F)[nH+]n1: N; 869.9
- COC(=[OH+])c1ccc(C(F)(F)F)nn1: O; 832.8

### COC(=O)c1ccc(Cc2ccccc2)nn1

- COC(=O)c1ccc(Cc2ccccc2)[nH+]n1: N; 952.3
- COC(=O)c1ccc(Cc2ccccc2)n[nH+]1: N; 949.5
- COC(=[OH+])c1ccc(Cc2ccccc2)nn1: O; 878.0

### COC(=O)c1ccc(Cl)nn1

- COC(=O)c1ccc(Cl)n[nH+]1: N; 906.3
- COC(=O)c1ccc(Cl)[nH+]n1: N; 888.9
- COC(=[OH+])c1ccc(Cl)nn1: O; 848.3